# Conformers, calculated (isolated molecules, atoms numbered as in the SMILES, hydrogens last, ±0.4 kJ/mol)

## C=C(C#N)/C=C/SC

conformer  shape                               relative energy (kJ/mol)
1          C1-C2-C5-C6 180°; C5-C6-S7-C8 180°  0.00
2          C1-C2-C5-C6 31°; C5-C6-S7-C8 -153°  14.90

## N#CC/C=C/C=N/[N+](=O)[O-]

conformer  shape                                                   relative energy (kJ/mol)
1          C2-C3-C4-C5 0°; C4-C5-C6-N7 180°; C6-N7-N8-O9 148°      0.00
2          C2-C3-C4-C5 124°; C4-C5-C6-N7 179°; C6-N7-N8-O9 151°    3.28
3          C2-C3-C4-C5 127°; C4-C5-C6-N7 -179°; C6-N7-N8-O9 -150°  3.41
4          C2-C3-C4-C5 -1°; C4-C5-C6-N7 10°; C6-N7-N8-O9 149°      7.30
5          C2-C3-C4-C5 123°; C4-C5-C6-N7 -15°; C6-N7-N8-O9 34°     14.15

## N#CC/C=C/C=N\[N+](=O)[O-]

conformer  shape                                                  relative energy (kJ/mol)
1          C2-C3-C4-C5 0°; C4-C5-C6-N7 180°; C6-N7-N8-O9 93°      0.00
2          C2-C3-C4-C5 -125°; C4-C5-C6-N7 179°; C6-N7-N8-O9 -91°  1.68
3          C2-C3-C4-C5 -1°; C4-C5-C6-N7 43°; C6-N7-N8-O9 -98°     9.11
4          C2-C3-C4-C5 -121°; C4-C5-C6-N7 48°; C6-N7-N8-O9 85°    15.70
5          C2-C3-C4-C5 125°; C4-C5-C6-N7 41°; C6-N7-N8-O9 87°     19.10

## N#CC/C=C\C=N/[N+](=O)[O-]

conformer  shape                                                 relative energy (kJ/mol)
1          C2-C3-C4-C5 127°; C4-C5-C6-N7 177°; C6-N7-N8-O9 93°   0.00
2          C2-C3-C4-C5 123°; C4-C5-C6-N7 73°; C6-N7-N8-O9 86°    6.20
3          C2-C3-C4-C5 -136°; C4-C5-C6-N7 74°; C6-N7-N8-O9 -99°  11.28

## N#CC/C=C\C=N\[N+](=O)[O-]

conformer  shape                                                  relative energy (kJ/mol)
1          C2-C3-C4-C5 127°; C4-C5-C6-N7 179°; C6-N7-N8-O9 25°    0.00
2          C2-C3-C4-C5 -131°; C4-C5-C6-N7 -177°; C6-N7-N8-O9 28°  0.34
3          C2-C3-C4-C5 169°; C4-C5-C6-N7 8°; C6-N7-N8-O9 165°     1.22
4          C2-C3-C4-C5 111°; C4-C5-C6-N7 -9°; C6-N7-N8-O9 -149°   6.01

## FC(F)(F)OC1CCC1

conformer  shape                               relative energy (kJ/mol)
1          F1-C2-O5-C6 61°; C2-O5-C6-C7 80°    0.00
2          F1-C2-O5-C6 177°; C2-O5-C6-C7 170°  8.34
3          F1-C2-O5-C6 -69°; C2-O5-C6-C7 -84°  9.36
4          F1-C2-O5-C6 61°; C2-O5-C6-C7 53°    24.71